Computed conformers (gas phase, atoms numbered as in the SMILES, hydrogens last, from a machine-learned potential, ±0.1 kcal/mol)

C#CC(C[C@@H]1CO1)(OC)OC

conformer,shape,relative energy (kcal/mol)
1,C2-C3-C4-C5 66°; C3-C4-C5-C6 161°; C2-C3-O8-C9 -180°; C2-C3-O10-C11 -58°,0.00
2,C2-C3-C4-C5 56°; C3-C4-C5-C6 -99°; C2-C3-O8-C9 178°; C2-C3-O10-C11 57°,0.62
3,C2-C3-C4-C5 -54°; C3-C4-C5-C6 -90°; C2-C3-O8-C9 -57°; C2-C3-O10-C11 -178°,0.78
4,C2-C3-C4-C5 -62°; C3-C4-C5-C6 -108°; C2-C3-O8-C9 57°; C2-C3-O10-C11 -178°,1.08
5,C2-C3-C4-C5 -179°; C3-C4-C5-C6 -95°; C2-C3-O8-C9 -60°; C2-C3-O10-C11 -51°,1.54

CC(=O)OC/C=N\O

conformer,shape,relative energy (kcal/mol)
1,C1-C2-O4-C5 -179°; C2-O4-C5-C6 -179°; O4-C5-C6-N7 -179°; C6-N7-O8-H15 -180°,0.00
2,C1-C2-O4-C5 179°; C2-O4-C5-C6 77°; O4-C5-C6-N7 169°; C6-N7-O8-H15 180°,0.08
3,C1-C2-O4-C5 180°; C2-O4-C5-C6 75°; O4-C5-C6-N7 99°; C6-N7-O8-H15 180°,1.21

CC(=O)O/C=C/[Si](C)(C)C

conformer,shape,relative energy (kcal/mol)
1,C1-C2-O4-C5 -180°; C2-O4-C5-C6 178°; C5-C6-Si7-C8 -120°,0.00
2,C1-C2-O4-C5 180°; C2-O4-C5-C6 7°; C5-C6-Si7-C8 120°,3.65
3,C1-C2-O4-C5 7°; C2-O4-C5-C6 -158°; C5-C6-Si7-C8 -121°,6.50

C[C@@](C[C@@H](C#N)CCO)(c1sncc1F)[C@@H]([C@H](Cl)CCl)[N+](=O)[O-]

conformer,shape,relative energy (kcal/mol)
1,C1-C2-C3-C4 68°; C2-C3-C4-C5 83°; C3-C4-C7-C8 179°; C4-C7-C8-O9 -59°; C7-C8-O9-H34 172°,0.00
2,C1-C2-C3-C4 43°; C2-C3-C4-C5 53°; C3-C4-C7-C8 174°; C4-C7-C8-O9 -60°; C7-C8-O9-H34 174°,0.27
3,C1-C2-C3-C4 66°; C2-C3-C4-C5 79°; C3-C4-C7-C8 -178°; C4-C7-C8-O9 -174°; C7-C8-O9-H34 -172°,1.88
4,C1-C2-C3-C4 60°; C2-C3-C4-C5 137°; C3-C4-C7-C8 158°; C4-C7-C8-O9 48°; C7-C8-O9-H34 58°,2.02
5,C1-C2-C3-C4 51°; C2-C3-C4-C5 51°; C3-C4-C7-C8 57°; C4-C7-C8-O9 50°; C7-C8-O9-H34 76°,2.53

C[C@@](C[C@@H](C#N)CCO)(c1sncc1F)[C@H]([C@@H](Cl)CCl)[N+](=O)[O-]

conformer,shape,relative energy (kcal/mol)
1,C1-C2-C3-C4 68°; C2-C3-C4-C5 88°; C3-C4-C7-C8 -69°; C4-C7-C8-O9 66°; C7-C8-O9-H34 -178°,0.00
2,C1-C2-C3-C4 63°; C2-C3-C4-C5 78°; C3-C4-C7-C8 -48°; C4-C7-C8-O9 -46°; C7-C8-O9-H34 -56°,0.92
3,C1-C2-C3-C4 47°; C2-C3-C4-C5 -73°; C3-C4-C7-C8 175°; C4-C7-C8-O9 83°; C7-C8-O9-H34 -70°,1.33
4,C1-C2-C3-C4 60°; C2-C3-C4-C5 129°; C3-C4-C7-C8 -177°; C4-C7-C8-O9 84°; C7-C8-O9-H34 -68°,2.03
5,C1-C2-C3-C4 59°; C2-C3-C4-C5 148°; C3-C4-C7-C8 -54°; C4-C7-C8-O9 81°; C7-C8-O9-H34 -179°,2.35

C=C/C=C/[C@@H]1C[C@H]1c1ccc(F)cc1

conformer,shape,relative energy (kcal/mol)
1,C1-C2-C3-C4 -180°; C3-C4-C5-C6 -16°; C6-C7-C8-C9 -151°,0.00
2,C1-C2-C3-C4 -180°; C3-C4-C5-C6 92°; C6-C7-C8-C9 -147°,0.53
3,C1-C2-C3-C4 -179°; C3-C4-C5-C6 92°; C6-C7-C8-C9 138°,0.95
4,C1-C2-C3-C4 180°; C3-C4-C5-C6 -19°; C6-C7-C8-C9 114°,1.07
5,C1-C2-C3-C4 33°; C3-C4-C5-C6 34°; C6-C7-C8-C9 130°,4.42